Reaction enthalpies from bond strengths, computed (gas phase, 298.15 K, bond dissociation enthalpies in kJ/mol, ±2 kJ/mol)

C=CCC(=S)COC(F)(F)F + hydrogen sulfide, S → FC(F)(F)OCS + C=CCC=S: ΔH 37 kJ/mol
  broken: C-C in C=CCC(=S)COC(F)(F)F 346, S-H in hydrogen sulfide, S 380
  formed: C-S in FC(F)(F)OCS 307, C-H in C=CCC=S 382